Computed positions (Å), relaxed positions (Å), forces (eV/Å, ±0.009) and work on the way back, half of force times distance (eV), distorted molecules. Atoms in the order of the SMILES, hydrogens last

**O=C(Cc1ccc(C(F)(F)F)cc1)SC[SiH3]**

{"atoms": ["O", "C", "C", "C", "C", "C", "C", "C", "F", "F", "F", "C", "C", "S", "C", "Si", "H", "H", "H", "H", "H", "H", "H", "H", "H", "H", "H"],
 "positions": [[2.373, -1.04, 1.143], [1.197, -1.476, 1.486], [0.268, -0.455, 2.166], [-0.324, 0.577, 1.302], [0.424, 1.61, 0.691], [-0.068, 2.421, -0.142], [-1.342, 2.405, -0.567], [-2.139, 3.447, -1.433], [-1.149, 3.773, -2.312], [-3.085, 2.83, -2.056], [-2.355, 4.592, -0.721], [-2.117, 1.36, 0.022], [-1.646, 0.443, 0.819], [0.518, -2.868, 1.03], [1.666, -3.496, -0.18], [1.574, -2.785, -1.85], [0.894, -0.006, 3.071], [-0.549, -1.1, 2.706], [1.535, 1.636, 1.045], [0.527, 3.22, -0.662], [-3.236, 1.365, -0.261], [-2.324, -0.437, 1.352], [2.601, -3.541, 0.385], [1.568, -4.616, -0.216], [2.855, -3.107, -2.569], [1.595, -1.328, -1.663], [0.472, -3.322, -2.494]],
 "relaxed_positions": [[2.344, -1.091, 1.138], [1.214, -1.391, 1.434], [0.286, -0.477, 2.211], [-0.323, 0.532, 1.27], [0.471, 1.534, 0.711], [-0.075, 2.448, -0.178], [-1.422, 2.359, -0.52], [-2.019, 3.378, -1.443], [-1.145, 3.782, -2.372], [-3.094, 2.909, -2.083], [-2.41, 4.476, -0.779], [-2.221, 1.363, 0.026], [-1.667, 0.451, 0.917], [0.453, -2.914, 0.96], [1.762, -3.566, -0.1], [1.682, -2.773, -1.803], [0.888, 0.019, 2.972], [-0.495, -1.06, 2.698], [1.519, 1.588, 0.968], [0.541, 3.221, -0.612], [-3.264, 1.296, -0.246], [-2.286, -0.33, 1.338], [2.714, -3.383, 0.395], [1.597, -4.642, -0.157], [2.862, -3.172, -2.598], [1.63, -1.309, -1.669], [0.459, -3.25, -2.475]],
 "forces": [[-3.598, -1.937, 1.106], [5.068, 6.096, -0.991], [0.313, -1.644, 4.232], [-0.521, 0.079, -1.952], [5.261, -5.62, 6.684], [0.149, 7.224, -6.201], [-4.965, -1.656, 1.495], [6.354, -1.382, 2.169], [-1.012, 0.933, -1.057], [-1.728, 1.224, -0.294], [-1.416, -1.302, -1.238], [-4.345, 3.563, -4.097], [0.617, -4.655, 5.034], [-2.227, -3.072, -0.864], [0.933, -2.62, 1.888], [2.593, 1.466, 0.106], [-1.14, -0.732, -1.996], [1.061, 1.361, -0.997], [-2.05, 0.2, -0.935], [-0.064, -0.837, 0.947], [1.883, -0.266, 0.507], [1.649, 2.412, -1.732], [0.463, 0.934, -0.594], [-0.807, 0.811, -0.138], [-0.497, -0.115, 0.11], [-0.375, 0.118, -0.232], [-1.599, -0.587, -0.963]],
 "work": [[0.099], [0.328], [0.116], [0.029], [0.404], [0.209], [0.272], [0.418], [0.034], [0.06], [0.15], [0.223], [0.222], [0.173], [0.212], [0.151], [0.093], [0.06], [0.048], [0.023], [-0.013], [0.172], [0.097], [-0.026], [0.0], [-0.005], [-0.02]]}

Sum of the work: 3.529 eV. Energy above the relaxed shape: 3.514 eV

**COc1ccc(C[C@H](Cl)C=O)cc1**

{"atoms": ["C", "O", "C", "C", "C", "C", "C", "C", "Cl", "C", "O", "C", "C", "H", "H", "H", "H", "H", "H", "H", "H", "H", "H", "H"],
 "positions": [[-3.545, -0.615, 2.156], [-2.326, 0.059, 2.452], [-1.412, 0.203, 1.476], [-1.614, -0.242, 0.185], [-0.628, 0.013, -0.794], [0.58, 0.698, -0.484], [1.642, 0.94, -1.491], [2.73, -0.082, -1.387], [4.207, 0.366, -2.244], [2.372, -1.452, -2.052], [1.347, -1.598, -2.686], [0.748, 1.098, 0.842], [-0.255, 0.918, 1.812], [-4.094, -0.642, 2.991], [-3.274, -1.633, 1.845], [-4.088, -0.088, 1.356], [-2.501, -0.778, -0.14], [-0.724, -0.355, -1.737], [2.134, 1.908, -1.269], [1.243, 0.928, -2.464], [3.034, -0.294, -0.315], [3.057, -2.249, -1.874], [1.581, 1.668, 1.114], [-0.192, 1.253, 2.825]],
 "relaxed_positions": [[-3.526, -0.634, 2.137], [-2.33, 0.046, 2.464], [-1.427, 0.217, 1.463], [-1.596, -0.242, 0.161], [-0.604, -0.003, -0.79], [0.554, 0.691, -0.467], [1.643, 0.942, -1.478], [2.724, -0.12, -1.386], [4.226, 0.388, -2.237], [2.361, -1.442, -2.034], [1.359, -1.614, -2.678], [0.705, 1.143, 0.849], [-0.266, 0.913, 1.805], [-4.117, -0.655, 3.045], [-3.323, -1.656, 1.81], [-4.077, -0.108, 1.356], [-2.484, -0.784, -0.129], [-0.737, -0.375, -1.796], [2.104, 1.911, -1.292], [1.242, 0.948, -2.49], [3.022, -0.295, -0.353], [3.106, -2.243, -1.899], [1.595, 1.697, 1.123], [-0.154, 1.27, 2.819]],
 "forces": [[2.578, -0.074, -3.571], [-0.455, 0.181, 0.95], [-0.093, 0.412, -0.125], [0.712, -0.039, -1.458], [1.133, 1.182, 3.065], [-1.743, -0.91, 0.663], [0.973, 0.875, 1.24], [0.322, -2.223, 0.852], [0.558, 0.376, -0.273], [-1.786, 1.704, 0.269], [0.827, -0.047, 0.252], [-1.859, -0.148, 0.426], [0.172, -0.783, -1.157], [-1.873, 0.02, 3.146], [-0.455, 0.145, -0.085], [0.126, -0.269, 0.187], [0.146, 0.127, 0.281], [-0.523, -0.928, -2.553], [-0.439, -0.314, -0.36], [-0.394, 0.168, -1.306], [-0.405, 0.366, -1.191], [0.813, -0.793, 0.029], [1.327, 0.68, 0.36], [0.336, 0.294, 0.357]],
 "work": [[0.059], [0.005], [0.004], [0.024], [0.01], [0.031], [0.009], [0.042], [0.008], [0.021], [0.006], [0.038], [0.005], [0.106], [0.011], [0.003], [0.002], [0.088], [0.01], [0.019], [0.025], [0.017], [0.021], [0.008]]}

Sum of the work: 0.575 eV. Energy above the relaxed shape: 0.562 eV

**CSC1=C[C@H]1Cl**

{"atoms": ["C", "S", "C", "C", "C", "Cl", "H", "H", "H", "H", "H"],
 "positions": [[-0.967, 0.716, -1.535], [-1.455, -0.725, -0.561], [-0.25, -0.659, 0.64], [0.336, -1.108, 1.721], [1.02, -0.019, 1.017], [2.929, -0.46, -0.276], [-1.649, 0.757, -2.38], [-1.065, 1.623, -0.946], [0.053, 0.596, -1.889], [0.392, -1.816, 2.524], [1.096, 0.994, 1.386]],
 "relaxed_positions": [[-0.967, 0.716, -1.535], [-1.455, -0.725, -0.561], [-0.25, -0.659, 0.64], [0.336, -1.108, 1.721], [1.02, -0.019, 1.017], [2.489, -0.359, 0.022], [-1.649, 0.757, -2.38], [-1.065, 1.623, -0.946], [0.053, 0.596, -1.889], [0.392, -1.816, 2.524], [1.096, 0.994, 1.386]],
 "forces": [[0.022, 0.041, -0.011], [0.156, 0.022, 0.231], [0.496, 0.589, -1.282], [1.428, 0.356, 0.066], [-0.856, -1.419, 0.039], [-2.072, 0.491, 1.33], [-0.008, -0.024, 0.011], [-0.012, -0.011, 0.001], [0.016, -0.034, 0.034], [-0.056, 0.0, 0.052], [0.885, -0.012, -0.471]],
 "work": [[0.0], [0.0], [0.0], [0.0], [0.0], [0.679], [0.0], [0.0], [0.0], [0.0], [0.0]]}

Sum of the work: 0.679 eV. Energy above the relaxed shape: 1.049 eV